Calculated enthalpies of homolysis (isolated molecules, 298.15 K, from a machine-learned potential, ±0.6 kcal/mol)

C=Cc1cccc(C=CCC(C)(C)C)c1

{"bond": "C-C", "radicals_formed": "[CH2]C=Cc1cccc(C=C)c1 + tert-butyl radical, C[C](C)C", "enthalpy_of_homolysis_kcal_per_mol": 68.0}
{"bond": "C-H", "radicals_formed": "C=Cc1cccc(C=C[CH]C(C)(C)C)c1 + hydrogen atom, [H]", "enthalpy_of_homolysis_kcal_per_mol": 80.9}
{"bond": "C-C", "radicals_formed": "C=Cc1cccc(C=CC[C](C)C)c1 + methyl radical, [CH3]", "enthalpy_of_homolysis_kcal_per_mol": 87.6}
{"bond": "C-C", "radicals_formed": "[CH]=Cc1cccc(C=C)c1 + [CH2]C(C)(C)C", "enthalpy_of_homolysis_kcal_per_mol": 101.7}
{"bond": "C-H", "radicals_formed": "[CH2]C(C)(C)CC=Cc1cccc(C=C)c1 + hydrogen atom, [H]", "enthalpy_of_homolysis_kcal_per_mol": 102.4}
{"bond": "C-H", "radicals_formed": "C=[C]c1cccc(C=CCC(C)(C)C)c1 + hydrogen atom, [H]", "enthalpy_of_homolysis_kcal_per_mol": 103.5}
{"bond": "C-H", "radicals_formed": "C=Cc1cccc([C]=CCC(C)(C)C)c1 + hydrogen atom, [H]", "enthalpy_of_homolysis_kcal_per_mol": 103.7}
{"bond": "C-H", "radicals_formed": "C=Cc1cccc(C=[C]CC(C)(C)C)c1 + hydrogen atom, [H]", "enthalpy_of_homolysis_kcal_per_mol": 107.1}
{"bond": "C-H", "radicals_formed": "[CH]=Cc1cccc(C=CCC(C)(C)C)c1 + hydrogen atom, [H]", "enthalpy_of_homolysis_kcal_per_mol": 110.9}
{"bond": "C-H", "radicals_formed": "C=Cc1cc[c]c(C=CCC(C)(C)C)c1 + hydrogen atom, [H]", "enthalpy_of_homolysis_kcal_per_mol": 112.2}
{"bond": "C-H", "radicals_formed": "C=Cc1[c]c(C=CCC(C)(C)C)ccc1 + hydrogen atom, [H]", "enthalpy_of_homolysis_kcal_per_mol": 112.2}
{"bond": "C-H", "radicals_formed": "C=Cc1[c]ccc(C=CCC(C)(C)C)c1 + hydrogen atom, [H]", "enthalpy_of_homolysis_kcal_per_mol": 112.5}
{"bond": "C-H", "radicals_formed": "C=Cc1c[c]cc(C=CCC(C)(C)C)c1 + hydrogen atom, [H]", "enthalpy_of_homolysis_kcal_per_mol": 112.5}
{"bond": "C-C", "radicals_formed": "vinyl radical, [CH]=C + CC(C)(C)CC=Cc1c[c]ccc1", "enthalpy_of_homolysis_kcal_per_mol": 115.7}
{"bond": "C-C", "radicals_formed": "C=Cc1c[c]ccc1 + [CH]=CCC(C)(C)C", "enthalpy_of_homolysis_kcal_per_mol": 116.9}

C=Cc1cccc(C=CCC(C)=O)c1

{"bond": "C-C", "radicals_formed": "[CH2]C=Cc1cccc(C=C)c1 + acetyl radical, C[C]=O", "enthalpy_of_homolysis_kcal_per_mol": 63.9}
{"bond": "C-H", "radicals_formed": "C=Cc1cccc(C=C[CH]C(C)=O)c1 + hydrogen atom, [H]", "enthalpy_of_homolysis_kcal_per_mol": 76.2}
{"bond": "C-C", "radicals_formed": "C=Cc1cccc(C=CC[C]=O)c1 + methyl radical, [CH3]", "enthalpy_of_homolysis_kcal_per_mol": 84.3}
{"bond": "C-C", "radicals_formed": "[CH]=Cc1cccc(C=C)c1 + [CH2]C(C)=O", "enthalpy_of_homolysis_kcal_per_mol": 94.9}
{"bond": "C-H", "radicals_formed": "[CH2]C(=O)CC=Cc1cccc(C=C)c1 + hydrogen atom, [H]", "enthalpy_of_homolysis_kcal_per_mol": 96.1}
{"bond": "C-H", "radicals_formed": "C=[C]c1cccc(C=CCC(C)=O)c1 + hydrogen atom, [H]", "enthalpy_of_homolysis_kcal_per_mol": 103.2}
{"bond": "C-H", "radicals_formed": "C=Cc1cccc([C]=CCC(C)=O)c1 + hydrogen atom, [H]", "enthalpy_of_homolysis_kcal_per_mol": 104.3}
{"bond": "C-H", "radicals_formed": "C=Cc1cccc(C=[C]CC(C)=O)c1 + hydrogen atom, [H]", "enthalpy_of_homolysis_kcal_per_mol": 108.2}
{"bond": "C-H", "radicals_formed": "C=Cc1[c]c(C=CCC(C)=O)ccc1 + hydrogen atom, [H]", "enthalpy_of_homolysis_kcal_per_mol": 111.3}
{"bond": "C-H", "radicals_formed": "[CH]=Cc1cccc(C=CCC(C)=O)c1 + hydrogen atom, [H]", "enthalpy_of_homolysis_kcal_per_mol": 111.9}
{"bond": "C-H", "radicals_formed": "C=Cc1cc[c]c(C=CCC(C)=O)c1 + hydrogen atom, [H]", "enthalpy_of_homolysis_kcal_per_mol": 112.4}
{"bond": "C-H", "radicals_formed": "C=Cc1c[c]cc(C=CCC(C)=O)c1 + hydrogen atom, [H]", "enthalpy_of_homolysis_kcal_per_mol": 112.9}
{"bond": "C-H", "radicals_formed": "C=Cc1[c]ccc(C=CCC(C)=O)c1 + hydrogen atom, [H]", "enthalpy_of_homolysis_kcal_per_mol": 113.4}
{"bond": "C-C", "radicals_formed": "vinyl radical, [CH]=C + CC(=O)CC=Cc1c[c]ccc1", "enthalpy_of_homolysis_kcal_per_mol": 115.7}
{"bond": "C-C", "radicals_formed": "C=Cc1c[c]ccc1 + [CH]=CCC(C)=O", "enthalpy_of_homolysis_kcal_per_mol": 116.5}

C=Cc1cccc(C=CCC(C)C)c1

{"bond": "C-C", "radicals_formed": "[CH2]C=Cc1cccc(C=C)c1 + isopropyl radical, C[CH]C", "enthalpy_of_homolysis_kcal_per_mol": 69.1}
{"bond": "C-H", "radicals_formed": "C=Cc1cccc(C=C[CH]C(C)C)c1 + hydrogen atom, [H]", "enthalpy_of_homolysis_kcal_per_mol": 81.5}
{"bond": "C-C", "radicals_formed": "C=Cc1cccc(C=CC[CH]C)c1 + methyl radical, [CH3]", "enthalpy_of_homolysis_kcal_per_mol": 88.9}
{"bond": "C-H", "radicals_formed": "C=Cc1cccc(C=CC[C](C)C)c1 + hydrogen atom, [H]", "enthalpy_of_homolysis_kcal_per_mol": 97.3}
{"bond": "C-C", "radicals_formed": "[CH]=Cc1cccc(C=C)c1 + [CH2]C(C)C", "enthalpy_of_homolysis_kcal_per_mol": 101.4}
{"bond": "C-H", "radicals_formed": "[CH2]C(C)CC=Cc1cccc(C=C)c1 + hydrogen atom, [H]", "enthalpy_of_homolysis_kcal_per_mol": 101.6}
{"bond": "C-H", "radicals_formed": "C=[C]c1cccc(C=CCC(C)C)c1 + hydrogen atom, [H]", "enthalpy_of_homolysis_kcal_per_mol": 103.1}
{"bond": "C-H", "radicals_formed": "C=Cc1cccc([C]=CCC(C)C)c1 + hydrogen atom, [H]", "enthalpy_of_homolysis_kcal_per_mol": 104.1}
{"bond": "C-H", "radicals_formed": "C=Cc1cccc(C=[C]CC(C)C)c1 + hydrogen atom, [H]", "enthalpy_of_homolysis_kcal_per_mol": 107.7}
{"bond": "C-H", "radicals_formed": "[CH]=Cc1cccc(C=CCC(C)C)c1 + hydrogen atom, [H]", "enthalpy_of_homolysis_kcal_per_mol": 110.9}
{"bond": "C-H", "radicals_formed": "C=Cc1[c]c(C=CCC(C)C)ccc1 + hydrogen atom, [H]", "enthalpy_of_homolysis_kcal_per_mol": 112.2}
{"bond": "C-H", "radicals_formed": "C=Cc1cc[c]c(C=CCC(C)C)c1 + hydrogen atom, [H]", "enthalpy_of_homolysis_kcal_per_mol": 112.2}
{"bond": "C-H", "radicals_formed": "C=Cc1c[c]cc(C=CCC(C)C)c1 + hydrogen atom, [H]", "enthalpy_of_homolysis_kcal_per_mol": 112.4}
{"bond": "C-H", "radicals_formed": "C=Cc1[c]ccc(C=CCC(C)C)c1 + hydrogen atom, [H]", "enthalpy_of_homolysis_kcal_per_mol": 112.5}
{"bond": "C-C", "radicals_formed": "vinyl radical, [CH]=C + CC(C)CC=Cc1c[c]ccc1", "enthalpy_of_homolysis_kcal_per_mol": 115.7}
{"bond": "C-C", "radicals_formed": "C=Cc1c[c]ccc1 + [CH]=CCC(C)C", "enthalpy_of_homolysis_kcal_per_mol": 116.7}

C=Cc1cccc(C=CCC(F)(F)F)c1

{"bond": "C-C", "radicals_formed": "[CH2]C=Cc1cccc(C=C)c1 + F[C](F)F", "enthalpy_of_homolysis_kcal_per_mol": 81.8}
{"bond": "C-H", "radicals_formed": "C=Cc1cccc(C=C[CH]C(F)(F)F)c1 + hydrogen atom, [H]", "enthalpy_of_homolysis_kcal_per_mol": 83.1}
{"bond": "C-H", "radicals_formed": "C=[C]c1cccc(C=CCC(F)(F)F)c1 + hydrogen atom, [H]", "enthalpy_of_homolysis_kcal_per_mol": 103.2}
{"bond": "C-C", "radicals_formed": "[CH]=Cc1cccc(C=C)c1 + [CH2]C(F)(F)F", "enthalpy_of_homolysis_kcal_per_mol": 103.8}
{"bond": "C-H", "radicals_formed": "C=Cc1cccc([C]=CCC(F)(F)F)c1 + hydrogen atom, [H]", "enthalpy_of_homolysis_kcal_per_mol": 104.3}
{"bond": "C-H", "radicals_formed": "C=Cc1cccc(C=[C]CC(F)(F)F)c1 + hydrogen atom, [H]", "enthalpy_of_homolysis_kcal_per_mol": 109.8}
{"bond": "C-H", "radicals_formed": "[CH]=Cc1cccc(C=CCC(F)(F)F)c1 + hydrogen atom, [H]", "enthalpy_of_homolysis_kcal_per_mol": 112.0}
{"bond": "C-H", "radicals_formed": "C=Cc1[c]c(C=CCC(F)(F)F)ccc1 + hydrogen atom, [H]", "enthalpy_of_homolysis_kcal_per_mol": 112.3}
{"bond": "C-H", "radicals_formed": "C=Cc1cc[c]c(C=CCC(F)(F)F)c1 + hydrogen atom, [H]", "enthalpy_of_homolysis_kcal_per_mol": 112.5}
{"bond": "C-H", "radicals_formed": "C=Cc1[c]ccc(C=CCC(F)(F)F)c1 + hydrogen atom, [H]", "enthalpy_of_homolysis_kcal_per_mol": 112.5}
{"bond": "C-H", "radicals_formed": "C=Cc1c[c]cc(C=CCC(F)(F)F)c1 + hydrogen atom, [H]", "enthalpy_of_homolysis_kcal_per_mol": 112.8}
{"bond": "C-C", "radicals_formed": "vinyl radical, [CH]=C + FC(F)(F)CC=Cc1c[c]ccc1", "enthalpy_of_homolysis_kcal_per_mol": 115.9}
{"bond": "C-C", "radicals_formed": "C=Cc1c[c]ccc1 + [CH]=CCC(F)(F)F", "enthalpy_of_homolysis_kcal_per_mol": 117.0}
{"bond": "C-F", "radicals_formed": "C=Cc1cccc(C=CC[C](F)F)c1 + fluorine atom, [F]", "enthalpy_of_homolysis_kcal_per_mol": 127.8}